## Reaction enthalpies from bond strengths, computed (gas phase, 298.15 K, bond dissociation enthalpies in kJ/mol, from a machine-learned potential, ±3 kJ/mol)

O=C1OCC(c2ccc([N+](=O)[O-])cc2)C1CCl + Br (hydrogen bromide) → O=[N+]([O-])c1ccc(Br)cc1 + O=C1OCCC1CCl: ΔH 33.7 kJ/mol
  broken: C-C in O=C1OCC(c2ccc([N+](=O)[O-])cc2)C1CCl 428.6, Br-H in Br (hydrogen bromide) 364.7
  formed: C-Br in O=[N+]([O-])c1ccc(Br)cc1 342.1, C-H in O=C1OCCC1CCl 417.5

O=C1OCC(c2ccccc2)C1C(F)(F)F + [H][H] (hydrogen) → O=C1CC(c2ccccc2)CO1 + FC(F)F (fluoroform): ΔH -27.4 kJ/mol
  broken: C-C in O=C1OCC(c2ccccc2)C1C(F)(F)F 382.9, H-H in [H][H] (hydrogen) 435.4
  formed: C-H in O=C1CC(c2ccccc2)CO1 399.6, C-H in FC(F)F (fluoroform) 446.1

O=C1OCC(c2ccco2)C1[N+](=O)[O-] + S (hydrogen sulfide) → O=C1OCC(S)C1[N+](=O)[O-] + c1ccoc1 (furan): ΔH 40.5 kJ/mol
  broken: C-C in O=C1OCC(c2ccco2)C1[N+](=O)[O-] 464.8, S-H in S (hydrogen sulfide) 380.5
  formed: C-S in O=C1OCC(S)C1[N+](=O)[O-] 303.1, C-H in c1ccoc1 (furan) 501.7

O=C1OCC(c2ccco2)C1c1ccco1 + CCl (chloromethane) → CC1C(=O)OCC1c1ccco1 + Clc1ccco1 (2-chlorofuran): ΔH 11.1 kJ/mol
  broken: C-C in O=C1OCC(c2ccco2)C1c1ccco1 450.3, C-Cl in CCl (chloromethane) 349.7
  formed: C-C in CC1C(=O)OCC1c1ccco1 365.8, C-Cl in Clc1ccco1 (2-chlorofuran) 423.1